Enthalpies of homolysis (computed, isolated molecules, 298.15 K, from a machine-learned potential, ±0.02 eV)

**N#CC[N+](=O)[O-]**

bond: radicals formed, enthalpy of homolysis (eV)
C-C: [C]#N + [CH2][N+](=O)[O-], 4.792
C-H: N#C[CH][N+](=O)[O-] + [H], 4.036
C-N: [CH2]C#N + O=[N+][O-], 1.909

**N#CC1CC(Cl)C(=O)O1**

C-C: [C]#N + O=C1O[CH]CC1Cl, 4.878
C-Cl: N#CC1C[CH]C(=O)O1 + [Cl], 3.261
C-H: N#C[C]1CC(Cl)C(=O)O1 + [H], 3.885
C-H: N#CC1[CH]C(Cl)C(=O)O1 + [H], 4.375
C-H: N#CC1C[C](Cl)C(=O)O1 + [H], 3.947